Distorted molecules, calculated positions (Å) and forces (meV/Å, ±9). Atoms in the order of the SMILES, hydrogens last

COC[C@H]1COC(=O)[C@@H]1c1ccc(C)cc1

Energy above the relaxed shape: 601 meV

atom  x (Å)   y (Å)   z (Å)   Fx (meV/Å)  Fy (meV/Å)  Fz (meV/Å)
C1    -3.725  -1.287  0.849   44          65          60
O2    -2.390  -1.697  0.654   558         -128        -43
C3    -1.507  -1.011  1.512   876         470         587
C4    -0.013  -1.407  1.320   -6131       -5282       -5742
C5    0.143   -2.964  1.466   697         1057        598
O6    1.299   -3.281  0.672   -12         -69         -54
C7    1.471   -2.353  -0.305  -75         2           20
O8    2.372   -2.412  -1.086  78          -25         -60
C9    0.363   -1.316  -0.209  587         543         952
C10   0.745   0.078   -0.606  65          -75         -180
C11   -0.151  0.871   -1.316  -11         30          -14
C12   0.162   2.190   -1.630  3           8           10
C13   1.378   2.749   -1.244  -41         -6          -18
C14   1.733   4.161   -1.611  -3          -2          -31
C15   2.273   1.948   -0.533  9           -16         15
C16   1.965   0.632   -0.219  7           34          -7
H17   -4.049  -1.482  1.876   -4          2           3
H18   -3.842  -0.219  0.642   3           -13         3
H19   -4.343  -1.857  0.164   22          -9          -13
H20   -1.777  -1.200  2.560   -106        31          -28
H21   -1.576  0.070   1.340   -149        37          14
H22   0.579   -0.902  1.884   3754        3173        3555
H23   -0.701  -3.555  1.115   -101        375         -53
H24   0.374   -3.222  2.495   38          -227        10
H25   -0.443  -1.675  -0.855  -156        -2          383
H26   -1.101  0.454   -1.627  16          4           8
H27   -0.549  2.791   -2.183  7           -3          6
H28   2.246   4.194   -2.573  -5          -1          6
H29   2.394   4.604   -0.870  16          19          20
H30   0.842   4.782   -1.690  0           -1          -1
H31   3.226   2.359   -0.228  8           6           3
H32   2.686   0.028   0.318   1           3           -10

O=NOCC(=O)NCCl

Energy above the relaxed shape: 6901 meV

atom  x (Å)   y (Å)   z (Å)   Fx (meV/Å)  Fy (meV/Å)  Fz (meV/Å)
O1    1.956   -0.100  -2.780  5972        3965        -3995
N2    1.083   -0.655  -2.391  -5359       -2399       607
O3    1.362   -1.039  -1.128  -3653       -893        4366
C4    -0.085  -1.399  -0.546  10352       -12763      -8719
C5    -0.692  -0.805  0.347   -5887       14197       9715
O6    -1.717  -0.755  0.944   -571        -2657       1
N7    -0.062  0.777   0.448   -2499       -9203       -4894
C8    -0.499  1.653   1.186   -8460       3335        7273
Cl9   0.114   1.649   2.815   2096        -26         3551
H10   0.318   -2.507  0.075   -1212       2742        -1562
H11   -0.609  -1.868  -1.391  -115        623         340
H12   0.776   0.892   0.154   6929        504         -2674
H13   -1.642  1.482   1.626   2156        190         -2385
H14   -0.434  2.656   1.001   250         2387        -1624

O=C(CC1CCC1)/N=C\c1ccc(Cl)cc1

Energy above the relaxed shape: 1929 meV

atom  x (Å)   y (Å)   z (Å)   Fx (meV/Å)  Fy (meV/Å)  Fz (meV/Å)
O1    -0.617  1.699   -2.634  -835        327         189
C2    0.171   0.872   -2.254  -2803       -1956       -2899
C3    1.425   1.177   -1.740  2006        479         5220
C4    1.641   0.548   -0.276  695         -684        -1519
C5    2.970   0.953   0.469   -5683       2364        680
C6    2.151   0.915   1.810   -1347       119         -1047
C7    0.705   1.040   0.862   6286        2153        67
N8    0.014   -0.536  -2.652  760         1839        -76
C9    -0.659  -1.367  -1.993  532         -1667       -842
C10   -1.386  -1.162  -0.776  763         -2873       2004
C11   -1.267  -2.197  0.218   -1238       2344        -1725
C12   -1.977  -2.061  1.368   -554        -1349       3407
C13   -2.801  -0.961  1.688   665         784         -2628
Cl14  -3.641  -0.728  3.164   156         -367        -43
C15   -2.916  0.021   0.656   -177        -975        3121
C16   -2.160  -0.107  -0.471  -1366       3267        -2308
H17   1.500   2.216   -1.484  21          749         -691
H18   2.194   0.845   -2.345  1558        -590        -1315
H19   1.653   -0.565  -0.406  -342        752         439
H20   3.172   1.975   0.229   365         721         -185
H21   3.769   0.389   0.337   3529        -2641       -389
H22   2.216   -0.095  2.251   -149        694         125
H23   2.320   1.759   2.520   -117        -957        -396
H24   -0.043  0.417   1.100   -2891       -1679       1028
H25   0.527   2.134   0.767   -426        -936        52
H26   -0.594  -2.440  -2.349  -265        1132        316
H27   -0.741  -3.067  -0.019  846         -1184       -58
H28   -1.885  -2.868  2.147   -123        863         -846
H29   -3.513  0.882   0.906   -84         197         -462
H30   -2.277  0.710   -1.233  221         -923        777

CO[C@](O)(CCl)COC(F)(F)F

Energy above the relaxed shape: 4711 meV

atom  x (Å)   y (Å)   z (Å)   Fx (meV/Å)  Fy (meV/Å)  Fz (meV/Å)
C1    -2.314  1.356   -0.315  6168        -93         5991
O2    -1.197  0.250   -0.196  -3067       194         -1397
C3    0.129   0.542   -0.075  -4412       6128        3722
O4    0.095   1.203   1.397   1079        -3200       -1095
C5    0.656   1.740   -0.905  -12507      -3258       -3055
Cl6   0.415   1.395   -2.611  624         -40         -476
C7    0.797   -0.683  -0.096  3528        -2769       -2930
O8    0.421   -1.588  0.908   -479        2807        531
C9    0.950   -2.773  0.790   4045        3524        11663
F10   0.611   -3.446  1.981   239         747         -747
F11   2.293   -2.762  0.811   510         338         -360
F12   0.556   -3.404  -0.073  -4205       -7242       -10673
H13   -3.170  0.885   -0.229  -3929       -2559       -443
H14   -2.239  2.007   0.652   187         -927        -1894
H15   -2.019  1.825   -1.133  293         2296        -3690
H16   -0.087  0.323   1.876   326         2205        -535
H17   1.459   1.916   -0.594  12627       2442        3452
H18   0.069   2.636   -0.715  -326        -355        310
H19   0.643   -1.102  -1.104  -816        -209        231
H20   1.875   -0.525  -0.254  113         -30         1397

COC(=O)CSSCc1ccc([N+](=O)[O-])cc1

Energy above the relaxed shape: 1760 meV

atom  x (Å)   y (Å)   z (Å)   Fx (meV/Å)  Fy (meV/Å)  Fz (meV/Å)
C1    1.347   0.368   -2.996  -852        -396        -6367
O2    0.088   0.390   -2.435  -408        -2135       923
C3    -0.273  -0.898  -2.003  -1044       3058        1057
O4    0.361   -1.890  -2.115  402         -445        -383
C5    -1.588  -0.683  -1.281  -1292       -2844       -693
S6    -2.082  -2.394  -0.455  137         1876        -29
S7    -3.076  -1.695  1.219   -846        -477        -1537
C8    -1.800  -1.547  2.373   1286        4285        2122
C9    -0.671  -0.484  1.989   735         -3796       -881
C10   0.524   -1.011  1.367   -1291       2629        -151
C11   1.421   -0.094  0.738   -1269       -1246       1599
C12   1.166   1.256   0.834   -1764       -276        480
N13   2.088   2.172   0.185   -1983       501         2354
O14   3.009   1.704   -0.405  1630        -89         -1405
O15   1.844   3.347   0.439   741         507         -861
C16   -0.009  1.765   1.493   2963        -3545       -1181
C17   -0.857  0.863   2.073   -1571       1123        371
H18   2.132   0.062   -2.457  2432        -1085       2827
H19   1.558   1.335   -3.424  -92         444         185
H20   1.403   -0.370  -3.968  -421        1567        2197
H21   -1.674  0.124   -0.586  576         268         590
H22   -2.381  -0.515  -2.025  332         -76         72
H23   -1.355  -2.424  2.695   845         -1967       159
H24   -2.292  -1.129  3.315   298         -461        -1127
H25   0.626   -2.058  1.217   222         -632        94
H26   2.304   -0.489  0.305   597         -11         -582
H27   -0.102  2.761   1.520   -683        3403        209
H28   -1.779  1.249   2.520   319         -179        -40

FC(F)(F)c1ccc(/C=C/c2cccs2)cc1

Energy above the relaxed shape: 450 meV

atom  x (Å)   y (Å)   z (Å)   Fx (meV/Å)  Fy (meV/Å)  Fz (meV/Å)
F1    2.448   1.392   4.789   -637        67          -91
C2    1.166   1.764   4.529   620         -1095       -356
F3    1.148   3.081   4.591   -119        690         -178
F4    0.408   1.319   5.529   -105        -120        311
C5    0.682   1.202   3.202   2410        803         625
C6    1.622   0.793   2.247   468         -466        -11
C7    1.165   0.354   1.003   2381        35          69
C8    -0.157  0.371   0.681   -2142       181         -47
C9    -0.697  -0.033  -0.616  277         -249        -117
C10   -0.016  -0.703  -1.558  1932        -743        192
C11   -0.526  -1.175  -2.823  1211        -509        -1000
C12   0.185   -1.905  -3.820  -2196       2080        2497
C13   -0.600  -2.141  -4.925  147         -1535       -1655
C14   -1.881  -1.702  -4.815  -183        809         93
S15   -2.094  -0.814  -3.349  -733        -403        -577
C16   -1.073  0.819   1.646   -267        686         390
C17   -0.634  1.280   2.902   -2176       -529        -753
H18   2.709   0.775   2.479   -1069       69          -161
H19   1.899   0.042   0.245   -353        179         525
H20   -1.737  0.189   -0.806  -160        99          109
H21   1.075   -0.995  -1.376  -1625       474         -213
H22   1.168   -2.150  -3.645  2021        -708        50
H23   -0.245  -2.733  -5.781  -279        455         393
H24   -2.633  -1.744  -5.581  -230        10          110
H25   -2.137  0.895   1.386   520         -145        158
H26   -1.354  1.642   3.642   287         -133        -361